Enthalpies of homolysis, calculated (gas phase, 298.15 K, ±0.5 kcal/mol)

**Cc1ccc(-c2ncccc2C(=O)O)cc1**

| bond | radicals formed | enthalpy of homolysis (kcal/mol) |
| --- | --- | --- |
| C-C | [CH3] (methyl radical) + O=C(O)c1cccnc1-c1cc[c]cc1 | 103.5 |
| C-C | Cc1cc[c]cc1 + O=C(O)c1[c]nccc1 | 110.6 |
| C-C | Cc1ccc(-c2[c]cccn2)cc1 + O=[C]O | 100.0 |
| C-O | Cc1ccc(-c2ncccc2[C]=O)cc1 + [OH] (hydroxyl radical) | 106.3 |
| C-H | [CH2]c1ccc(-c2ncccc2C(=O)O)cc1 + [H] (hydrogen atom) | 88.8 |
| C-H | Cc1[c]cc(-c2ncccc2C(=O)O)cc1 + [H] (hydrogen atom) | 112.6 |
| C-H | Cc1c[c]c(-c2ncccc2C(=O)O)cc1 + [H] (hydrogen atom) | 112.6 |
| C-H | Cc1ccc(-c2n[c]ccc2C(=O)O)cc1 + [H] (hydrogen atom) | 107.1 |
| C-H | Cc1ccc(-c2nc[c]cc2C(=O)O)cc1 + [H] (hydrogen atom) | 114.0 |
| C-H | Cc1ccc(-c2ncc[c]c2C(=O)O)cc1 + [H] (hydrogen atom) | 113.5 |
| O-H | Cc1ccc(-c2ncccc2C([O])=O)cc1 + [H] (hydrogen atom) | 108.0 |

**C=CCC(O)(OC)c1ccco1**

| bond | radicals formed | enthalpy of homolysis (kcal/mol) |
| --- | --- | --- |
| C-C | [CH]=C (vinyl radical) + [CH2]C(O)(OC)c1ccco1 | 103.7 |
| C-C | [CH2]C=C (allyl radical) + CO[C](O)c1ccco1 | 65.1 |
| C-O | C=CC[C](OC)c1ccco1 + [OH] (hydroxyl radical) | 90.1 |
| C-O | C=CC[C](O)c1ccco1 + C[O] (methoxy radical) | 76.9 |
| C-O | C=CCC([O])(O)c1ccco1 + [CH3] (methyl radical) | 86.1 |
| C-C | C=CC[C](O)OC + [c]1ccco1 | 110.0 |
| C-H | [CH]=CCC(O)(OC)c1ccco1 + [H] (hydrogen atom) | 111.6 |
| C-H | C=[C]CC(O)(OC)c1ccco1 + [H] (hydrogen atom) | 108.9 |
| C-H | C=C[CH]C(O)(OC)c1ccco1 + [H] (hydrogen atom) | 89.9 |
| O-H | C=CCC([O])(OC)c1ccco1 + [H] (hydrogen atom) | 109.4 |
| C-H | [CH2]OC(O)(CC=C)c1ccco1 + [H] (hydrogen atom) | 98.8 |
| C-H | C=CCC(O)(OC)c1[c]cco1 + [H] (hydrogen atom) | 120.9 |
| C-H | C=CCC(O)(OC)c1c[c]co1 + [H] (hydrogen atom) | 119.8 |
| C-H | C=CCC(O)(OC)c1cc[c]o1 + [H] (hydrogen atom) | 119.8 |

**CNC1CCCCCC1**

| bond | radicals formed | enthalpy of homolysis (kcal/mol) |
| --- | --- | --- |
| C-N | [CH3] (methyl radical) + [NH]C1CCCCCC1 | 81.0 |
| C-N | C[NH] + [CH]1CCCCCC1 | 79.9 |
| C-H | [CH2]NC1CCCCCC1 + [H] (hydrogen atom) | 92.0 |
| N-H | C[N]C1CCCCCC1 + [H] (hydrogen atom) | 94.3 |
| C-H | CN[C]1CCCCCC1 + [H] (hydrogen atom) | 89.4 |
| C-H | CNC1[CH]CCCCC1 + [H] (hydrogen atom) | 97.3 |
| C-H | CNC1C[CH]CCCC1 + [H] (hydrogen atom) | 96.2 |
| C-H | CNC1CC[CH]CCC1 + [H] (hydrogen atom) | 96.2 |